## Reaction enthalpies from bond strengths, calculated (isolated molecules, 298.15 K, bond dissociation enthalpies in kJ/mol, machine-learned potential, ±2 kJ/mol)

CC(C)CN=CCN + chloromethane (CCl) -> methylamine (CN) + CC(C)CN=CCCl
Broken: N-C in CC(C)CN=CCN 312, C-Cl in chloromethane (CCl) 350
Formed: N-C in methylamine (CN) 352, C-Cl in CC(C)CN=CCCl 302
ΔH = 662 - 654 = 8 kJ/mol

CC=NCF + hydrogen peroxide (OO) -> OCF + CC=NO
Broken: C-N in CC=NCF 339, O-O in hydrogen peroxide (OO) 210
Formed: C-O in OCF 432, N-O in CC=NO 258
ΔH = 549 - 690 = -141 kJ/mol